Conformers of c1nc2c([nH]1)CS[C@@H]1CCO[C@H]21 (calculated, isolated molecules, atoms numbered as in the SMILES, hydrogens last, from a machine-learned potential, ±0.4 kJ/mol)

conformer  shape                    relative energy (kJ/mol)
1          differs in other angles  0.00
2          differs in other angles  1.41
3          differs in other angles  11.19